Electron affinities of radicals (calculated, gas phase, 298.15 K, ±0.5 kcal/mol):

| radical | anion | electron affinity (kcal/mol) |
| --- | --- | --- |
| C=CC1C=CCCC1B([O])O | C=CC1C=CCCC1B([O-])O | 70.0 |